# Enthalpies of homolysis, computed (gas phase, 298.15 K, some bonds left out, ±3 kJ/mol)

## C#CON=C(C=O)c1cccc2nnccc12

bond,radicals formed,enthalpy of homolysis (kJ/mol)
N-O,C#C[O] + [N]=C(C=O)c1cccc2nnccc12,67.1
C-O,[C]#C + [O]N=C(C=O)c1cccc2nnccc12,354.1
C-H,C#CON=C([C]=O)c1cccc2nnccc12 + [H],382.4
C-H,C#CON=C(C=O)c1cccc2nn[c]cc12 + [H],464.3
C-H,C#CON=C(C=O)c1cccc2nnc[c]c12 + [H],467.2
C-H,C#CON=C(C=O)c1c[c]cc2nnccc12 + [H],475.1
C-H,C#CON=C(C=O)c1[c]ccc2nnccc12 + [H],475.8
C-H,C#CON=C(C=O)c1cc[c]c2nnccc12 + [H],484.2
C-H,[C]#CON=C(C=O)c1cccc2nnccc12 + [H],533.5

## CC(C)(C)C1CC(c2ccccc2)CCC1F

bond,radicals formed,enthalpy of homolysis (kJ/mol)
C-C,C[C](C)C + FC1[CH]CC(c2ccccc2)CC1,349.7
C-C,[CH3] + C[C](C)C1CC(c2ccccc2)CCC1F,355.6
C-H,CC(C)(C)C1C[C](c2ccccc2)CCC1F + [H],369.4
C-H,CC(C)(C)[C]1CC(c2ccccc2)CCC1F + [H],403.9
C-H,CC(C)(C)C1[CH]C(c2ccccc2)CCC1F + [H],413.3
C-H,CC(C)(C)C1CC(c2ccccc2)CC[C]1F + [H],413.7
C-H,CC(C)(C)C1CC(c2ccccc2)[CH]CC1F + [H],415.9
C-H,CC(C)(C)C1CC(c2ccccc2)C[CH]C1F + [H],418.1
C-H,[CH2]C(C)(C)C1CC(c2ccccc2)CCC1F + [H],426.4
C-C,CC(C)(C)C1C[CH]CCC1F + [c]1ccccc1,428.7
C-H,CC(C)(C)C1CC(c2c[c]ccc2)CCC1F + [H],470.3
C-H,CC(C)(C)C1CC(c2[c]cccc2)CCC1F + [H],470.4
C-H,CC(C)(C)C1CC(c2cc[c]cc2)CCC1F + [H],472.3
C-F,CC(C)(C)C1[CH]CCC(c2ccccc2)C1 + [F],477.8

## O=C(CCc1ccccc1)NCCCO

bond,radicals formed,enthalpy of homolysis (kJ/mol)
C-C,[CH2]C(=O)NCCCO + [CH2]c1ccccc1,315.9
C-H,O=C(C[CH]c1ccccc1)NCCCO + [H],368.3
C-C,[CH2]NC(=O)CCc1ccccc1 + [CH2]CO,369.2
C-C,[CH2]CNC(=O)CCc1ccccc1 + [CH2]O,381.4
C-C,O=[C]NCCCO + [CH2]Cc1ccccc1,381.7
C-H,O=C([CH]Cc1ccccc1)NCCCO + [H],396.8
C-H,O=C(CCc1ccccc1)NCC[CH]O + [H],399.1
C-H,O=C(CCc1ccccc1)N[CH]CCO + [H],399.6
C-O,[CH2]CCNC(=O)CCc1ccccc1 + [OH],411.5
C-H,O=C(CCc1ccccc1)NC[CH]CO + [H],418.7
C-N,O=[C]CCc1ccccc1 + [NH]CCCO,419.2
C-N,[NH]C(=O)CCc1ccccc1 + [CH2]CCO,425.2
C-C,[CH2]CC(=O)NCCCO + [c]1ccccc1,436.7
N-H,O=C(CCc1ccccc1)[N]CCCO + [H],455.1
O-H,[O]CCCNC(=O)CCc1ccccc1 + [H],459.5
C-H,O=C(CCc1[c]cccc1)NCCCO + [H],468.4
C-H,O=C(CCc1c[c]ccc1)NCCCO + [H],470.5
C-H,O=C(CCc1cc[c]cc1)NCCCO + [H],472.2

## CCc1cnc(OC)cn1

bond,radicals formed,enthalpy of homolysis (kJ/mol)
C-O,CCc1cnc([O])cn1 + [CH3],298.2
C-C,[CH3] + [CH2]c1cnc(OC)cn1,328.0
C-H,C[CH]c1cnc(OC)cn1 + [H],365.6
C-H,[CH2]Oc1cnc(CC)cn1 + [H],412.2
C-C,[CH2]C + COc1cn[c]cn1,423.1
C-H,[CH2]Cc1cnc(OC)cn1 + [H],426.7
C-O,CCc1cn[c]cn1 + C[O],434.5
C-H,CCc1cnc(OC)[c]n1 + [H],448.2
C-H,CCc1[c]nc(OC)cn1 + [H],451.3

## c1cc2nnoc2c(CCc2cnc3n[nH]nc3c2)n1

bond,radicals formed,enthalpy of homolysis (kJ/mol)
C-C,[CH2]c1nccc2nnoc12 + [CH2]c1cnc2n[nH]nc2c1,278.2
C-H,[CH](Cc1cnc2n[nH]nc2c1)c1nccc2nnoc12 + [H],367.1
C-H,[CH](Cc1nccc2nnoc12)c1cnc2n[nH]nc2c1 + [H],372.6
C-C,[c]1nccc2nnoc12 + [CH2]Cc1cnc2n[nH]nc2c1,432.0
C-C,[CH2]Cc1nccc2nnoc12 + [c]1cnc2n[nH]nc2c1,444.4
N-H,c1cc2nnoc2c(CCc2cnc3c(c2)=N[N]N=3)n1 + [H],444.9
C-H,[c]1nc2n[nH]nc2cc1CCc1nccc2nnoc12 + [H],446.0
C-H,[c]1cc2nnoc2c(CCc2cnc3n[nH]nc3c2)n1 + [H],456.7
C-H,[c]1c(CCc2nccc3nnoc23)cnc2n[nH]nc12 + [H],474.4
C-H,[c]1cnc(CCc2cnc3n[nH]nc3c2)c2onnc12 + [H],485.2

## CS(=O)(=O)c1cc(-c2ccccc2)n[nH]1

bond,radicals formed,enthalpy of homolysis (kJ/mol)
C-S,[CH3] + O=[S](=O)c1cc(-c2ccccc2)n[nH]1,306.5
C-S,C[S](=O)=O + [c]1cc(-c2ccccc2)n[nH]1,365.3
N-H,CS(=O)(=O)C1=CC(c2ccccc2)=N[N]1 + [H],425.4
C-H,[CH2]S(=O)(=O)c1cc(-c2ccccc2)n[nH]1 + [H],435.6
C-H,CS(=O)(=O)c1cc(-c2[c]cccc2)n[nH]1 + [H],470.3
C-H,CS(=O)(=O)c1cc(-c2c[c]ccc2)n[nH]1 + [H],471.8
C-H,CS(=O)(=O)c1cc(-c2cc[c]cc2)n[nH]1 + [H],473.0
C-H,CS(=O)(=O)c1[c]c(-c2ccccc2)n[nH]1 + [H],506.7
C-C,CS(=O)(=O)c1c[c]n[nH]1 + [c]1ccccc1,522.5

## COC(=O)N1CCC(S(C)(=O)=O)CC1

bond,radicals formed,enthalpy of homolysis (kJ/mol)
C-S,COC(=O)N1CCC([S](=O)=O)CC1 + [CH3],298.5
C-S,COC(=O)N1CC[CH]CC1 + C[S](=O)=O,299.0
C-O,[CH3] + CS(=O)(=O)C1CCN(C([O])=O)CC1,359.1
C-H,COC(=O)N1[CH]CC(S(C)(=O)=O)CC1 + [H],391.5
C-H,COC(=O)N1CC[C](S(C)(=O)=O)CC1 + [H],405.1
C-N,CO[C]=O + CS(=O)(=O)C1CC[N]CC1,409.4
C-O,C[O] + CS(=O)(=O)C1CCN([C]=O)CC1,411.5
C-H,[CH2]OC(=O)N1CCC(S(C)(=O)=O)CC1 + [H],415.6
C-H,COC(=O)N1C[CH]C(S(C)(=O)=O)CC1 + [H],420.0
C-H,[CH2]S(=O)(=O)C1CCN(C(=O)OC)CC1 + [H],437.2

## CS(=O)(=O)C1CCC1S

bond,radicals formed,enthalpy of homolysis (kJ/mol)
C-S,[CH3] + O=[S](=O)C1CCC1S,303.8
C-S,C[S](=O)=O + SC1[CH]CC1,310.3
C-S,CS(=O)(=O)C1[CH]CC1 + [SH],319.1
S-H,CS(=O)(=O)C1CCC1[S] + [H],365.1
C-H,CS(=O)(=O)C1CC[C]1S + [H],392.4
C-H,CS(=O)(=O)[C]1CCC1S + [H],422.2
C-H,CS(=O)(=O)C1[CH]CC1S + [H],424.6
C-H,CS(=O)(=O)C1C[CH]C1S + [H],424.6
C-H,[CH2]S(=O)(=O)C1CCC1S + [H],437.0